## Computed tautomers (isolated molecules, 298.15 K, ±1.9 kJ/mol)

tautomer A	tautomer B	ΔH (A to B) (kJ/mol)	ΔG (A to B) (kJ/mol)
[O-][N+](O)=C=C(O)CC1CC1	O=C(CC1CC1)C[N+](=O)[O-]	-195	-195
O=[N+]([O-])C=C(O)CC1CC1	O=C(CC1CC1)C[N+](=O)[O-]	5	-1
[O-][N+](O)=CC(O)=CC1CC1	O=C(CC1CC1)C[N+](=O)[O-]	-47	-50
O=C(C=[N+]([O-])O)CC1CC1	O=C(CC1CC1)C[N+](=O)[O-]	-14	-20
COC=C(O)N(C)CC#N	COCC(=O)N(C)CC#N	-82	-84
CC=C1NC(C)=CO1	CCc1nc(C)co1	-105	-104
CC(C)=C1NC(C(C)(C)C)=CS1	CC(C)c1nc(C(C)(C)C)cs1	-92	-86
CSC(O)=Cc1ccc(N)cc1	CSC(=O)Cc1ccc(N)cc1	-70	-70
COC(O)=C1CC1	COC(=O)C1CC1	-165	-162
[O-][N+](O)=C1CCCC1Br	O=[N+]([O-])C1CCCC1Br	-37	-37
COC(O)=COC(O)=C(O)N(C)C	COC(=O)COC(=O)C(O)N(C)C	-214	-214
COC(O)=COC(=O)C(O)N(C)C	COC(=O)COC(=O)C(O)N(C)C	-112	-110
COC(O)=COC(O)C(=O)N(C)C	COC(=O)COC(=O)C(O)N(C)C	-88	-86
COC(=O)COC(O)C(=O)N(C)C	COC(=O)COC(=O)C(O)N(C)C	20	22